Bond lengths and angles (computed, gas phase, atoms numbered as in the SMILES, hydrogens last)

CS(=O)(=O)/C=C/C=C\N:

| bond | length (Å) |
| --- | --- |
| C1-S2 | 1.767 |
| S2=O3 | 1.434 |
| S2=O4 | 1.436 |
| S2-C5 | 1.743 |
| C5=C6 | 1.343 |
| C6-C7 | 1.437 |
| C7=C8 | 1.351 |
| C8-N9 | 1.372 |

| angle | value (degrees) |
| --- | --- |
| C1-S2-O3 | 107.2 |
| C1-S2-O4 | 107.5 |
| C1-S2-C5 | 104.0 |
| O3-S2-O4 | 120.2 |
| O3-S2-C5 | 108.1 |
| O4-S2-C5 | 108.5 |
| S2-C5-C6 | 119.9 |
| C5-C6-C7 | 125.0 |
| C6-C7-C8 | 123.7 |
| C7-C8-N9 | 127.0 |

CS(=O)(=O)/C=C\C=C\N:

| bond | length (Å) |
| --- | --- |
| C1-S2 | 1.769 |
| S2=O3 | 1.437 |
| S2=O4 | 1.434 |
| S2-C5 | 1.746 |
| C5=C6 | 1.348 |
| C6-C7 | 1.436 |
| C7=C8 | 1.350 |
| C8-N9 | 1.369 |

| angle | value (degrees) |
| --- | --- |
| C1-S2-O3 | 106.9 |
| C1-S2-O4 | 107.6 |
| C1-S2-C5 | 103.7 |
| O3-S2-O4 | 120.0 |
| O3-S2-C5 | 110.2 |
| O4-S2-C5 | 107.2 |
| S2-C5-C6 | 125.2 |
| C5-C6-C7 | 129.0 |
| C6-C7-C8 | 119.9 |
| C7-C8-N9 | 125.3 |

CS/C=C/C=C\N:

| bond | length (Å) |
| --- | --- |
| C1-S2 | 1.803 |
| S2-C3 | 1.747 |
| C3=C4 | 1.345 |
| C4-C5 | 1.445 |
| C5=C6 | 1.347 |
| C6-N7 | 1.388 |

| angle | value (degrees) |
| --- | --- |
| C1-S2-C3 | 99.7 |
| S2-C3-C4 | 122.7 |
| C3-C4-C5 | 123.8 |
| C4-C5-C6 | 124.8 |
| C5-C6-N7 | 126.5 |